# Calculated conformers (isolated molecules, atoms numbered as in the SMILES, hydrogens last, ±0.1 kcal/mol)

## OB(O)/C(=C/CF)C1CC1

conformer: shape | relative energy (kcal/mol)
1: H11-O1-B2-O3 0°; O1-B2-O3-H12 -178°; O1-B2-C4-C5 -1°; C4-C5-C6-F7 149°; B2-C4-C8-C9 -130° | 0.00
2: H11-O1-B2-O3 -176°; O1-B2-O3-H12 0°; O1-B2-C4-C5 25°; C4-C5-C6-F7 154°; B2-C4-C8-C9 48° | 1.77
3: H11-O1-B2-O3 177°; O1-B2-O3-H12 -178°; O1-B2-C4-C5 -20°; C4-C5-C6-F7 65°; B2-C4-C8-C9 -118° | 4.02

## OB(O)/C(=C\CF)C1CC1

1: H11-O1-B2-O3 -176°; O1-B2-O3-H12 1°; O1-B2-C4-C5 33°; C4-C5-C6-F7 -73°; B2-C4-C8-C9 161° | 0.00
2: H11-O1-B2-O3 -1°; O1-B2-O3-H12 0°; O1-B2-C4-C5 -8°; C4-C5-C6-F7 -172°; B2-C4-C8-C9 -88° | 4.43
3: H11-O1-B2-O3 1°; O1-B2-O3-H12 2°; O1-B2-C4-C5 -140°; C4-C5-C6-F7 -126°; B2-C4-C8-C9 26° | 5.50
4: H11-O1-B2-O3 173°; O1-B2-O3-H12 -177°; O1-B2-C4-C5 -21°; C4-C5-C6-F7 -155°; B2-C4-C8-C9 -71° | 5.71

## Nc1ccc(-c2ccc([C@H]3CO3)cc2)cc1

1: H17-N1-C2-C3 157°; C4-C5-C6-C7 143°; C8-C9-C10-C11 -47° | 0.00
2: H17-N1-C2-C3 -26°; C4-C5-C6-C7 -39°; C8-C9-C10-C11 130° | 0.01

## C[C@](Cl)(NN)[C@H]1SCC[C@H]1C(=O)O

1: C1-C2-N4-N5 170°; C2-N4-N5-H18 -33°; C1-C2-C6-S7 -57°; C9-C10-C11-O12 -156°; C10-C11-O13-H26 178°; hydrogen bond N5-H···O12 2.24 Å | 0.00
2: C1-C2-N4-N5 56°; C2-N4-N5-H18 37°; C1-C2-C6-S7 -61°; C9-C10-C11-O12 25°; C10-C11-O13-H26 -177° | 0.33
3: C1-C2-N4-N5 54°; C2-N4-N5-H18 -157°; C1-C2-C6-S7 -62°; C9-C10-C11-O12 23°; C10-C11-O13-H26 -179° | 1.89
4: C1-C2-N4-N5 58°; C2-N4-N5-H18 -81°; C1-C2-C6-S7 -59°; C9-C10-C11-O12 -150°; C10-C11-O13-H26 179° | 2.08
5: C1-C2-N4-N5 53°; C2-N4-N5-H18 37°; C1-C2-C6-S7 53°; C9-C10-C11-O12 -138°; C10-C11-O13-H26 177° | 3.01

## C[C@](Cl)(NN)[C@@H]1SCC[C@@H]1C(=O)O

1: C1-C2-N4-N5 168°; C2-N4-N5-H18 -33°; C1-C2-C6-S7 -167°; C9-C10-C11-O12 -47°; C10-C11-O13-H26 179°; hydrogen bond N5-H···O12 2.27 Å | 0.00
2: C1-C2-N4-N5 173°; C2-N4-N5-H18 -36°; C1-C2-C6-S7 69°; C9-C10-C11-O12 -48°; C10-C11-O13-H26 -178° | 0.94
3: C1-C2-N4-N5 165°; C2-N4-N5-H18 -39°; C1-C2-C6-S7 -171°; C9-C10-C11-O12 126°; C10-C11-O13-H26 -178° | 0.99
4: C1-C2-N4-N5 176°; C2-N4-N5-H18 153°; C1-C2-C6-S7 67°; C9-C10-C11-O12 128°; C10-C11-O13-H26 179° | 2.86
5: C1-C2-N4-N5 164°; C2-N4-N5-H18 155°; C1-C2-C6-S7 -54°; C9-C10-C11-O12 -21°; C10-C11-O13-H26 16° | 4.25

## C#C[C@H]1C[C@H]2CCC[C@@H]2C[C@@H](S(N)(=O)=O)C1

1: C10-C11-S12-N13 69°; C11-S12-N13-H32 117° | 0.00
2: C10-C11-S12-N13 -171°; C11-S12-N13-H32 116° | 0.05
3: C10-C11-S12-N13 -56°; C11-S12-N13-H32 -120° | 0.38
4: C10-C11-S12-N13 62°; C11-S12-N13-H32 -118° | 1.00